Computed conformers (isolated molecules, atoms numbered as in the SMILES, hydrogens last, machine-learned potential, ±0.004 eV):

**COC(=O)[C@]12C[C@H](O[C@@H]3CC[C@H](OC)CN3)CC[C@@H]1OCN2**

| conformer | shape | relative energy (eV) |
| --- | --- | --- |
| 1 | C1-O2-C3-O4 -1°; O2-C3-C5-C6 51°; C6-C7-O8-C9 118°; C7-O8-C9-C10 -170°; C11-C12-O13-C14 163° | 0.000 |
| 2 | C1-O2-C3-O4 1°; O2-C3-C5-C6 146°; C6-C7-O8-C9 133°; C7-O8-C9-C10 -170°; C11-C12-O13-C14 164° | 0.113 |
| 3 | C1-O2-C3-O4 -4°; O2-C3-C5-C6 -71°; C6-C7-O8-C9 -92°; C7-O8-C9-C10 -175°; C11-C12-O13-C14 67° | 0.126 |
| 4 | C1-O2-C3-O4 -1°; O2-C3-C5-C6 49°; C6-C7-O8-C9 173°; C7-O8-C9-C10 -60°; C11-C12-O13-C14 -177° | 0.199 |
| 5 | C1-O2-C3-O4 0°; O2-C3-C5-C6 119°; C6-C7-O8-C9 154°; C7-O8-C9-C10 -155°; C11-C12-O13-C14 -71° | 0.225 |

**COC(=O)[C@]12C[C@H](O[C@@H]3CC[C@@H](OC)CN3)CC[C@H]1OCN2**

| conformer | shape | relative energy (eV) |
| --- | --- | --- |
| 1 | C1-O2-C3-O4 0°; O2-C3-C5-C6 69°; C6-C7-O8-C9 92°; C7-O8-C9-C10 -166°; C11-C12-O13-C14 -66°; C3 on C5 equatorial; N22 on C5 axial; O8 on C7 equatorial; O20 on C19 equatorial; O8 on C9 axial; O13 on C12 axial; hydrogen bond N22-H···O4 2.22 Å | 0.000 |
| 2 | C1-O2-C3-O4 1°; O2-C3-C5-C6 -124°; C6-C7-O8-C9 66°; C7-O8-C9-C10 178°; C11-C12-O13-C14 -65°; C3 on C5 equatorial; N22 on C5 axial; O8 on C7 equatorial; O20 on C19 equatorial; O8 on C9 axial; O13 on C12 axial | 0.077 |
| 3 | C1-O2-C3-O4 -1°; O2-C3-C5-C6 60°; C6-C7-O8-C9 87°; C7-O8-C9-C10 -170°; C11-C12-O13-C14 -66°; C3 on C5 equatorial; N22 on C5 axial; O8 on C7 equatorial; O20 on C19 equatorial; O8 on C9 axial; O13 on C12 axial | 0.085 |
| 4 | C1-O2-C3-O4 0°; O2-C3-C5-C6 -112°; C6-C7-O8-C9 60°; C7-O8-C9-C10 176°; C11-C12-O13-C14 -163°; C3 on C5 equatorial; N22 on C5 axial; O8 on C7 equatorial; O20 on C19 equatorial; O8 on C9 axial; O13 on C12 axial | 0.085 |
| 5 | C1-O2-C3-O4 2°; O2-C3-C5-C6 -28°; C6-C7-O8-C9 138°; C7-O8-C9-C10 -166°; C11-C12-O13-C14 -165° | 0.179 |

**O=C(CCCO)C(=O)Cc1cccs1**

| conformer | shape | relative energy (eV) |
| --- | --- | --- |
| 1 | O1-C2-C3-C4 -93°; C2-C3-C4-C5 -65°; C3-C4-C5-O6 -59°; C4-C5-O6-H21 79°; O1-C2-C7-O8 -165°; hydrogen bond O6-H···O8 2.07 Å | 0.000 |
| 2 | O1-C2-C3-C4 -94°; C2-C3-C4-C5 -60°; C3-C4-C5-O6 69°; C4-C5-O6-H21 -170°; O1-C2-C7-O8 -154° | 0.005 |
| 3 | O1-C2-C3-C4 -106°; C2-C3-C4-C5 74°; C3-C4-C5-O6 -172°; C4-C5-O6-H21 73°; O1-C2-C7-O8 -145° | 0.024 |
| 4 | O1-C2-C3-C4 -71°; C2-C3-C4-C5 -63°; C3-C4-C5-O6 -59°; C4-C5-O6-H21 81°; O1-C2-C7-O8 151°; hydrogen bond O6-H···O8 2.04 Å | 0.025 |
| 5 | O1-C2-C3-C4 4°; C2-C3-C4-C5 84°; C3-C4-C5-O6 -52°; C4-C5-O6-H21 -45°; O1-C2-C7-O8 -165°; hydrogen bond O6-H···O1 2.23 Å | 0.061 |

**CC#CC[C@H](F)CCl**

| conformer | shape | relative energy (eV) |
| --- | --- | --- |
| 1 | C3-C4-C5-F6 -175°; C4-C5-C7-Cl8 57° | 0.000 |
| 2 | C3-C4-C5-F6 -66°; C4-C5-C7-Cl8 -70° | 0.039 |
| 3 | C3-C4-C5-F6 68°; C4-C5-C7-Cl8 -172° | 0.051 |
| 4 | C3-C4-C5-F6 -66°; C4-C5-C7-Cl8 54° | 0.069 |
| 5 | C3-C4-C5-F6 -64°; C4-C5-C7-Cl8 -176° | 0.084 |

**N#Cc1cc(N)ccc1S(=O)(=O)[C@H]1C[C@H]2C[C@H]3CCCC[C@]32CO1**

| conformer | shape | relative energy (eV) |
| --- | --- | --- |
| 1 | C4-C5-N6-H26 -160°; C8-C9-S10-O11 -2°; C9-S10-C13-C14 -177°; S10 on C13 equatorial; C16 on C15 equatorial; C21 on C22 axial; C17 on C22 equatorial; C16 on C17 axial; C23 on C22 axial; C15 on C22 axial | 0.000 |
| 2 | C4-C5-N6-H26 22°; C8-C9-S10-O11 24°; C9-S10-C13-C14 -71°; S10 on C13 equatorial; C16 on C15 equatorial; C21 on C22 axial; C17 on C22 equatorial; C16 on C17 axial; C23 on C22 axial; C15 on C22 axial | 0.038 |
| 3 | C4-C5-N6-H26 -23°; C8-C9-S10-O11 -147°; C9-S10-C13-C14 -71°; S10 on C13 equatorial; C16 on C15 equatorial; C21 on C22 axial; C17 on C22 equatorial; C16 on C17 axial; C23 on C22 axial; C15 on C22 axial | 0.040 |
| 4 | C4-C5-N6-H26 -23°; C8-C9-S10-O11 -145°; C9-S10-C13-C14 -71°; S10 on C13 equatorial; C16 on C15 equatorial; C21 on C22 axial; C17 on C22 equatorial; C16 on C17 axial; C23 on C22 axial; C15 on C22 axial | 0.040 |
| 5 | C4-C5-N6-H26 160°; C8-C9-S10-O11 -146°; C9-S10-C13-C14 -70°; S10 on C13 equatorial; C16 on C15 equatorial; C21 on C22 axial; C17 on C22 equatorial; C16 on C17 axial; C23 on C22 axial; C15 on C22 axial | 0.048 |

**N#Cc1cc(N)ccc1S(=O)(=O)[C@H]1C[C@H]2C[C@@H]3CCCC[C@@]32CO1**

| conformer | shape | relative energy (eV) |
| --- | --- | --- |
| 1 | C4-C5-N6-H26 -160°; C8-C9-S10-O11 -134°; C9-S10-C13-C14 -180° | 0.000 |
| 2 | C4-C5-N6-H26 23°; C8-C9-S10-O11 -134°; C9-S10-C13-C14 -178° | 0.003 |
| 3 | C4-C5-N6-H26 160°; C8-C9-S10-O11 14°; C9-S10-C13-C14 -177° | 0.070 |
| 4 | C4-C5-N6-H26 160°; C8-C9-S10-O11 -6°; C9-S10-C13-C14 177° | 0.070 |
| 5 | C4-C5-N6-H26 -160°; C8-C9-S10-O11 -134°; C9-S10-C13-C14 180° | 0.101 |